Geometry, computed (gas phase, Å, at the energy minimum)

O=CCC(=O)CCCl, C5H7ClO2

Rotational constants (GHz): 2.951, 0.916, 0.881

15
C5H7ClO2
C -0.619 0.510 0.093
H 1.014 1.224 -1.042
O -1.218 1.507 0.422
Cl 1.488 -0.018 2.390
H 2.676 1.229 0.797
H -1.782 -2.376 -1.527
C -1.319 -0.824 -0.018
H 1.189 2.054 1.327
H -2.362 -0.720 0.284
C 1.617 1.111 1.003
O -0.705 -0.888 -2.337
C -1.263 -1.411 -1.404
C 0.871 0.557 -0.191
H -0.846 -1.535 0.668
H 1.256 -0.423 -0.464

C[C@H]1CCS[C@H]1[C@H](O)c1ncns1, C8H12N2OS2

Rotational constants (GHz): 1.301, 0.401, 0.379

25
C8H12N2OS2
H 2.329 0.446 -0.777
H 2.235 -2.592 -0.490
C -3.200 0.219 2.773
C 2.036 -0.536 -1.149
H 0.702 0.461 -3.412
S -1.260 1.599 3.010
C -0.243 -0.514 -0.184
H -4.125 -0.291 2.996
O 0.585 1.603 0.755
H 3.117 -1.443 0.526
N -2.609 0.057 1.554
H -0.890 0.599 -2.675
H 2.648 -0.765 -2.022
H 1.128 0.978 1.260
H -1.192 -1.034 -0.306
H -1.056 1.462 -0.401
C 0.553 -0.527 -1.504
N -2.639 0.990 3.675
C -1.511 0.770 1.538
C 0.179 0.592 -2.466
H 0.326 -1.486 -1.979
C -0.563 0.876 0.376
S 0.769 -1.437 1.029
C 2.218 -1.589 -0.068
H 0.461 1.563 -2.060

C=CCC(C)(C)C(F)(F)F, C7H11F3

Rotational constants (GHz): 2.236, 0.854, 0.833

21
C7H11F3
C 1.728 -2.331 0.120
H -0.184 1.446 1.872
C -1.882 0.838 -0.231
H 2.740 -2.619 0.367
H -0.881 -0.965 1.415
H 1.297 1.383 0.909
H 1.303 0.322 -1.370
F -2.075 2.054 -0.761
C -0.403 0.510 -0.081
H 1.235 -2.877 -0.673
H 0.184 1.598 -1.862
H -0.218 -0.099 -2.158
C 0.252 0.590 -1.457
C 0.220 1.535 0.865
C 1.106 -1.351 0.773
H -0.753 -1.617 -0.215
H 1.631 -0.835 1.569
F -2.524 0.825 0.947
H 0.041 2.548 0.507
F -2.516 -0.035 -1.026
C -0.300 -0.920 0.491